Computed conformers (gas phase, atoms numbered as in the SMILES, hydrogens last, from a machine-learned potential, ±0.004 eV)

CC#CCC(=C=O)CCl

conformer  shape                                energy above the lowest (eV)
1          C3-C4-C5-C6 -123°; C4-C5-C8-Cl9 68°  0.000
2          C3-C4-C5-C6 101°; C4-C5-C8-Cl9 76°   0.102

CC#CCC(=C=O)OC(F)(F)F

conformer  shape                                                    energy above the lowest (eV)
1          C3-C4-C5-C6 112°; C4-C5-O8-C9 -97°; C5-O8-C9-F10 175°    0.000
2          C3-C4-C5-C6 114°; C4-C5-O8-C9 -96°; C5-O8-C9-F10 176°    0.000
3          C3-C4-C5-C6 120°; C4-C5-O8-C9 116°; C5-O8-C9-F10 -178°   0.029
4          C3-C4-C5-C6 120°; C4-C5-O8-C9 116°; C5-O8-C9-F10 64°     0.029
5          C3-C4-C5-C6 -120°; C4-C5-O8-C9 -117°; C5-O8-C9-F10 -64°  0.030

CC#CCC(=C=O)Oc1ccccc1

conformer  shape                                                   energy above the lowest (eV)
1          C3-C4-C5-C6 115°; C4-C5-O8-C9 -76°; C5-O8-C9-C10 164°   0.000
2          C3-C4-C5-C6 114°; C4-C5-O8-C9 -77°; C5-O8-C9-C10 166°   0.000
3          C3-C4-C5-C6 -114°; C4-C5-O8-C9 76°; C5-O8-C9-C10 17°    0.000
4          C3-C4-C5-C6 -116°; C4-C5-O8-C9 76°; C5-O8-C9-C10 -164°  0.000
5          C3-C4-C5-C6 113°; C4-C5-O8-C9 -77°; C5-O8-C9-C10 -15°   0.000